Reaction thermochemistry (computed, gas phase, 298.15 K, ±3 to 5 kJ/mol)

{"reaction": "O=[N+]([O-])c1c(CCC2CCCS2)cccc1CC12CCCCC1CCN2 + water, O → c1cc(CCC2CCCS2)cc(CC23CCCCC2CCN3)c1 + nitric acid, O[N+](=O)[O-]", "type": "reverse of the nitration of the aromatic ring with nitric acid", "heat_of_reaction_kj_per_mol": 110.9, "delta_g_kj_per_mol": 101.6}
{"reaction": "O=S1CCCC1CCc1cccc(CC23CCCCC2CCN3)c1 + water, O → c1cc(CCC2CCCS2)cc(CC23CCCCC2CCN3)c1 + hydrogen peroxide, OO", "type": "reverse of the oxidation of the sulfur atom with hydrogen peroxide", "heat_of_reaction_kj_per_mol": 209.8, "delta_g_kj_per_mol": 204.5}
{"reaction": "Clc1ccc(CCC2CCCS2)cc1CC12CCCCC1CCN2 + hydrogen chloride, Cl → c1cc(CCC2CCCS2)cc(CC23CCCCC2CCN3)c1 + chlorine, ClCl", "type": "reverse of the chlorination of the aromatic ring", "heat_of_reaction_kj_per_mol": 115.1, "delta_g_kj_per_mol": 110.6}
{"reaction": "O=[N+]([O-])c1ccc(CC23CCCCC2CCN3)cc1CCC1CCCS1 + water, O → c1cc(CCC2CCCS2)cc(CC23CCCCC2CCN3)c1 + nitric acid, O[N+](=O)[O-]", "type": "reverse of the nitration of the aromatic ring with nitric acid", "heat_of_reaction_kj_per_mol": 114.4, "delta_g_kj_per_mol": 107.3}
{"reaction": "CC(Br)N=O + COc1ccc(C)cc1 → COc1ccc(CC(Br)N=O)cc1 + methane, C", "type": "reverse of the exchange of groups with methane", "heat_of_reaction_kj_per_mol": -13.8, "delta_g_kj_per_mol": 0.0}
{"reaction": "COc1ccc(CC(Br)N=O)cc1[N+](=O)[O-] + water, O → COc1ccc(CC(Br)N=O)cc1 + nitric acid, O[N+](=O)[O-]", "type": "reverse of the nitration of the aromatic ring with nitric acid", "heat_of_reaction_kj_per_mol": 101.2, "delta_g_kj_per_mol": 94.8}
{"reaction": "COc1ccc(CC(N)N=O)cc1 + hydrogen bromide, Br → COc1ccc(CC(Br)N=O)cc1 + ammonia, N", "type": "reverse of the exchange of bromine for amino", "heat_of_reaction_kj_per_mol": 8.7, "delta_g_kj_per_mol": 5.8}
{"reaction": "COc1ccc(CC(Br)N=O)c([N+](=O)[O-])c1 + water, O → COc1ccc(CC(Br)N=O)cc1 + nitric acid, O[N+](=O)[O-]", "type": "reverse of the nitration of the aromatic ring with nitric acid", "heat_of_reaction_kj_per_mol": 119.2, "delta_g_kj_per_mol": 110.7}
{"reaction": "Nc1cccc(C(O)CF)c1 → Nc1cccc(C(=O)CF)c1 + hydrogen, [H][H]", "type": "reverse of the hydrogenation of the C=O bond", "heat_of_reaction_kj_per_mol": 74.0, "delta_g_kj_per_mol": 36.5}
{"reaction": "Nc1cccc(C(=O)C(F)Cl)c1 + hydrogen chloride, Cl → Nc1cccc(C(=O)CF)c1 + chlorine, ClCl", "type": "reverse of the chlorination of a saturated carbon", "heat_of_reaction_kj_per_mol": 122.0, "delta_g_kj_per_mol": 117.8}
{"reaction": "Nc1cc(C(=O)CF)ccc1Cl + hydrogen chloride, Cl → Nc1cccc(C(=O)CF)c1 + chlorine, ClCl", "type": "reverse of the chlorination of the aromatic ring", "heat_of_reaction_kj_per_mol": 127.2, "delta_g_kj_per_mol": 124.6}
{"reaction": "Nc1cc(Cl)cc(C(=O)CF)c1 + hydrogen chloride, Cl → Nc1cccc(C(=O)CF)c1 + chlorine, ClCl", "type": "reverse of the chlorination of the aromatic ring", "heat_of_reaction_kj_per_mol": 121.4, "delta_g_kj_per_mol": 119.3}
{"reaction": "Cc1nccc(C(=O)O)n1 + formic acid, O=CO → O=C(O)c1ccnc(C(=O)O)n1 + methane, C", "type": "reverse of the exchange of groups with methane", "heat_of_reaction_kj_per_mol": -5.1, "delta_g_kj_per_mol": 7.0}
{"reaction": "COC(=O)c1ccnc(C(=O)O)n1 + water, O → O=C(O)c1ccnc(C(=O)O)n1 + methanol, CO", "type": "reverse of the esterification with methanol", "heat_of_reaction_kj_per_mol": 12.1, "delta_g_kj_per_mol": 8.2}
{"reaction": "CNC(=O)c1nccc(C(=O)O)n1 + water, O → O=C(O)c1ccnc(C(=O)O)n1 + methylamine, CN", "type": "reverse of the condensation of the acid with methylamine", "heat_of_reaction_kj_per_mol": 47.1, "delta_g_kj_per_mol": 45.4}
{"reaction": "O=C(O)c1ncccn1 + carbon dioxide, O=C=O → O=C(O)c1ccnc(C(=O)O)n1", "type": "reverse of the loss of carbon dioxide", "heat_of_reaction_kj_per_mol": 22.0, "delta_g_kj_per_mol": 67.7}